**Isomers, calculated (isolated molecules, 298.15 K)**

C5H10BrNO (±0.016 eV):

isomer: relative enthalpy (eV)
CC(C)(Br)CC(N)=O: 0.000
C[C@@H](CCBr)C(N)=O: 0.102
CC(C)(CBr)C(N)=O: 0.109
CC(=O)NC[C@@H](C)Br: 0.203
CC(=O)N[C@@H](C)CBr: 0.226

C8H10ClNO2 (±0.02 eV):

C=C(C)[C@@H]1C(=O)NC(=O)[C@H]1CCl: 0.000
O=CN(CCCl)Cc1ccco1: 1.192

C5H6FNO2 (±0.008 eV):

CC(=O)O/C=C/C=N\F: 0.000
CC(=O)O/C=C/C=N/F: 0.004
CC(=O)O/C=C\C=N\F: 0.008
CC(=O)O/C=C\C=N/F: 0.009

C9H9F2N (±0.02 eV):

N=C(CC(F)F)c1ccccc1: 0.000
N=C(Cc1ccccc1)C(F)F: 0.111
FC(F)C/N=C/c1ccccc1: 0.205
C/C(=C/c1ccncc1)C(F)F: 0.395
C=C(C)c1cccnc1C(F)F: 0.460
FCC/N=C/c1ccc(F)cc1: 0.516
C=CCc1ncccc1C(F)F: 0.529
C/N=C(/CF)c1ccc(F)cc1: 0.750
N#CC[C@H]1C=C[C@@H](C(F)F)C=C1: 0.752
FC(F)[N@@]1C[C@@H]1c1ccccc1: 0.794
FC[C@@H]1N[C@H]1c1ccc(F)cc1: 1.103
FC[C@@H]1CN1c1ccc(F)cc1: 1.309

C10H10FNO2 (±0.01 eV):

N/C(O)=C/C(=O)Cc1ccc(F)cc1: 0.000
N/C(O)=C\C(=O)Cc1ccc(F)cc1: 0.248

C8H14N2O2 (±0.01 eV):

C=C[C@@H](N)OC/C=C\NC(C)=O: 0.000
C=C[C@@H](N)OC/C=C/NC(C)=O: 0.105

C7H9N3 (±0.02 eV):

N=C(N)Cc1ccncc1: 0.000
C=Cc1cncnc1NC: 0.502
C=Cc1ncc(CN)cn1: 0.719
C=CC[C@@](N)(C#N)CC#N: 1.075

C10H16O (±0.009 eV):

CC(C)CC(=O)/C=C\C1CC1: 0.000
CC(C)CC(=O)/C=C/C1CC1: 0.009